## Calculated bond lengths and angles (isolated molecules, atoms numbered as in the SMILES, hydrogens last)

### C=C(C)COCOCc1ccncc1

bond: length (Å)
C1=C2: 1.334
C2-C3: 1.497
C2-C4: 1.497
C4-O5: 1.427
O5-C6: 1.391
C6-O7: 1.403
O7-C8: 1.418
C8-C9: 1.505
C9:C10: 1.388
C10:C11: 1.390
C11:N12: 1.334
N12:C13: 1.337
C13:C14: 1.388
C14:C9: 1.392

angle: value (degrees)
C1-C2-C3: 123.3
C1-C2-C4: 120.5
C3-C2-C4: 116.3
C2-C4-O5: 108.8
C4-O5-C6: 113.0
O5-C6-O7: 114.1
C6-O7-C8: 113.3
O7-C8-C9: 113.2
C8-C9-C10: 121.6
C8-C9-C14: 120.8
C10-C9-C14: 117.6
C9-C10-C11: 119.1
C10-C11-N12: 123.8
C11-N12-C13: 116.6

### NC[C@H]1C[C@H](O)CCC1=O

bond: length (Å)
N1-C2: 1.461
C2-C3: 1.522
C3-C4: 1.534
C4-C5: 1.521
C5-O6: 1.428
C5-C7: 1.518
C7-C8: 1.531
C8-C9: 1.508
C9=O10: 1.215
C9-C3: 1.518

angle: value (degrees)
N1-C2-C3: 111.0
C2-C3-C4: 112.6
C2-C3-C9: 112.1
C4-C3-C9: 110.1
C3-C4-C5: 112.7
C4-C5-O6: 111.6
C4-C5-C7: 111.1
O6-C5-C7: 106.5
C5-C7-C8: 111.3
C7-C8-C9: 110.7
C8-C9-O10: 122.4
C8-C9-C3: 115.1
O10-C9-C3: 122.5

### NC[C@H]1C[C@@H](O)CCC1=O

bond: length (Å)
N1-C2: 1.469
C2-C3: 1.535
C3-C4: 1.540
C4-C5: 1.526
C5-O6: 1.413
C5-C7: 1.525
C7-C8: 1.525
C8-C9: 1.509
C9=O10: 1.214
C9-C3: 1.526

angle: value (degrees)
N1-C2-C3: 112.6
C2-C3-C4: 114.2
C2-C3-C9: 108.6
C4-C3-C9: 114.5
C3-C4-C5: 116.1
C4-C5-O6: 113.4
C4-C5-C7: 109.8
O6-C5-C7: 111.3
C5-C7-C8: 110.8
C7-C8-C9: 113.0
C8-C9-O10: 121.8
C8-C9-C3: 118.3
O10-C9-C3: 119.8

### CN(c1nnc(O)cc1Cl)[C@H]1CC[C@](F)(C(=O)O)[C@H]2CSCC[C@H]12

bond: length (Å)
C1-N2: 1.455
N2-C3: 1.387
C3:N4: 1.326
N4:N5: 1.339
N5:C6: 1.311
C6-O7: 1.346
C6:C8: 1.402
C8:C9: 1.364
C9-Cl10: 1.723
N2-C11: 1.471
C11-C12: 1.523
C12-C13: 1.520
C13-C14: 1.516
C14-F15: 1.414
C14-C16: 1.527
C16=O17: 1.198
C16-O18: 1.338
C14-C19: 1.528
C19-C20: 1.528
C20-S21: 1.801
S21-C22: 1.803
C22-C23: 1.519
C23-C24: 1.529
C9:C3: 1.424
C24-C11: 1.538
C24-C19: 1.538

angle: value (degrees)
C1-N2-C3: 115.7
C1-N2-C11: 116.1
C3-N2-C11: 118.5
N2-C3-N4: 117.5
N2-C3-C9: 122.2
N4-C3-C9: 120.1
C3-N4-N5: 121.4
N4-N5-C6: 119.4
N5-C6-O7: 118.0
N5-C6-C8: 123.7
O7-C6-C8: 118.3
C6-C8-C9: 116.4
C8-C9-Cl10: 118.9
C8-C9-C3: 118.8

### C=CC[C@H]1C=C1C(F)F

bond: length (Å)
C1=C2: 1.333
C2-C3: 1.502
C3-C4: 1.509
C4-C5: 1.508
C5=C6: 1.294
C6-C7: 1.472
C7-F8: 1.355
C7-F9: 1.361
C6-C4: 1.501

angle: value (degrees)
C1-C2-C3: 125.7
C2-C3-C4: 114.4
C3-C4-C5: 121.1
C3-C4-C6: 121.1
C5-C4-C6: 50.9
C4-C5-C6: 64.3
C5-C6-C7: 150.0
C5-C6-C4: 64.8
C7-C6-C4: 145.1
C6-C7-F8: 110.6
C6-C7-F9: 109.9
F8-C7-F9: 107.4

### CP(C)C=C=CCCCl

bond: length (Å)
C1-P2: 1.831
P2-C3: 1.839
P2-C4: 1.823
C4=C5: 1.308
C5=C6: 1.309
C6-C7: 1.504
C7-C8: 1.518
C8-Cl9: 1.789

angle: value (degrees)
C1-P2-C3: 99.6
C1-P2-C4: 100.3
C3-P2-C4: 98.9
P2-C4-C5: 124.1
C4-C5-C6: 177.6
C5-C6-C7: 123.3
C6-C7-C8: 112.8
C7-C8-Cl9: 111.5